## Calculated reaction enthalpies from bond strengths (gas phase, 298.15 K, bond dissociation enthalpies in kJ/mol, ±2 kJ/mol)

C=CC(CC1CC1)(OC)OC + O (water) -> OC1CC1 (hydroxycyclopropane) + C=CC(C)(OC)OC
Broken: C-C in C=CC(CC1CC1)(OC)OC 416.3, O-H in O (water) 496.4
Formed: C-O in OC1CC1 (hydroxycyclopropane) 429.6, C-H in C=CC(C)(OC)OC 430.4
ΔH = 912.7 - 860.0 = 52.7 kJ/mol

CC(=O)ONCCC#N + S (hydrogen sulfide) -> N#CCCS + CC(=O)ON
Broken: C-N in CC(=O)ONCCC#N 320.0, S-H in S (hydrogen sulfide) 380.5
Formed: C-S in N#CCCS 315.2, N-H in CC(=O)ON 374.9
ΔH = 700.5 - 690.1 = 10.4 kJ/mol